Conformers, calculated (isolated molecules, atoms numbered as in the SMILES, hydrogens last, machine-learned potential, ±0.1 kcal/mol):

C(C[C@@H]1CC[C@@H]2CCC[C@H]2CCN1)C[C@@H]1C[C@@H]2CCCC[C@@H]2CO1

| conformer | shape | energy above the lowest (kcal/mol) |
| --- | --- | --- |
| 1 | C14-C1-C2-C3 174°; C1-C2-C3-C4 -179°; C2-C1-C14-C15 -179°; C1-C14-C15-C16 -175° | 0.00 |
| 2 | C14-C1-C2-C3 54°; C1-C2-C3-C4 -175°; C2-C1-C14-C15 54°; C1-C14-C15-C16 178° | 0.45 |
| 3 | C14-C1-C2-C3 -178°; C1-C2-C3-C4 -68°; C2-C1-C14-C15 -180°; C1-C14-C15-C16 -176° | 0.76 |
| 4 | C14-C1-C2-C3 174°; C1-C2-C3-C4 -175°; C2-C1-C14-C15 -172°; C1-C14-C15-C16 -64° | 1.28 |
| 5 | C14-C1-C2-C3 -174°; C1-C2-C3-C4 -57°; C2-C1-C14-C15 -175°; C1-C14-C15-C16 -173° | 1.77 |

C(C[C@@H]1CC[C@@H]2CCC[C@H]2CCN1)C[C@@H]1C[C@@H]2CCCC[C@H]2CO1

| conformer | shape | energy above the lowest (kcal/mol) |
| --- | --- | --- |
| 1 | C14-C1-C2-C3 56°; C1-C2-C3-C4 -179°; C2-C1-C14-C15 174°; C1-C14-C15-C16 -69°; C14 on C15 equatorial; C18 on C17 equatorial; C21 on C22 equatorial; C16 on C17 equatorial; C23 on C22 equatorial | 0.00 |
| 2 | C14-C1-C2-C3 57°; C1-C2-C3-C4 -174°; C2-C1-C14-C15 60°; C1-C14-C15-C16 49°; C14 on C15 equatorial; C18 on C17 equatorial; C21 on C22 equatorial; C16 on C17 equatorial; C23 on C22 equatorial | 0.33 |
| 3 | C14-C1-C2-C3 176°; C1-C2-C3-C4 60°; C2-C1-C14-C15 178°; C1-C14-C15-C16 -176°; C14 on C15 equatorial; C18 on C17 equatorial; C21 on C22 equatorial; C16 on C17 equatorial; C23 on C22 equatorial | 0.65 |
| 4 | C14-C1-C2-C3 -59°; C1-C2-C3-C4 -60°; C2-C1-C14-C15 -177°; C1-C14-C15-C16 -180° | 3.82 |
| 5 | C14-C1-C2-C3 171°; C1-C2-C3-C4 62°; C2-C1-C14-C15 61°; C1-C14-C15-C16 177° | 4.47 |

C(C[C@@H]1CC[C@@H]2CCCC[C@@H]2C1)C[C@@H]1CSCO1

| conformer | shape | energy above the lowest (kcal/mol) |
| --- | --- | --- |
| 1 | C13-C1-C2-C3 -61°; C1-C2-C3-C4 -143°; C2-C1-C13-C14 -176°; C1-C13-C14-C15 175°; C2 on C3 equatorial; C7 on C6 axial; C10 on C11 equatorial; C5 on C6 equatorial; C12 on C11 axial | 0.00 |
| 2 | C13-C1-C2-C3 95°; C1-C2-C3-C4 68°; C2-C1-C13-C14 -164°; C1-C13-C14-C15 58°; C2 on C3 equatorial; C7 on C6 axial; C10 on C11 equatorial; C5 on C6 equatorial; C12 on C11 axial | 2.34 |
| 3 | C13-C1-C2-C3 176°; C1-C2-C3-C4 -170°; C2-C1-C13-C14 177°; C1-C13-C14-C15 -177° | 2.82 |
| 4 | C13-C1-C2-C3 175°; C1-C2-C3-C4 -169°; C2-C1-C13-C14 -179°; C1-C13-C14-C15 -64° | 3.07 |
| 5 | C13-C1-C2-C3 178°; C1-C2-C3-C4 -173°; C2-C1-C13-C14 178°; C1-C13-C14-C15 65° | 3.72 |

C(C[C@@H]1CC[C@@H]2CCCC[C@@H]2C1)C[C@H]1CSCO1

| conformer | shape | energy above the lowest (kcal/mol) |
| --- | --- | --- |
| 1 | C13-C1-C2-C3 60°; C1-C2-C3-C4 176°; C2-C1-C13-C14 -171°; C1-C13-C14-C15 -60°; C2 on C3 equatorial; C7 on C6 axial; C10 on C11 equatorial; C5 on C6 equatorial; C12 on C11 axial | 0.00 |
| 2 | C13-C1-C2-C3 71°; C1-C2-C3-C4 52°; C2-C1-C13-C14 -104°; C1-C13-C14-C15 171°; C2 on C3 equatorial; C7 on C6 axial; C10 on C11 equatorial; C5 on C6 equatorial; C12 on C11 axial | 2.59 |
| 3 | C13-C1-C2-C3 -179°; C1-C2-C3-C4 -71°; C2-C1-C13-C14 177°; C1-C13-C14-C15 64° | 5.05 |
| 4 | C13-C1-C2-C3 177°; C1-C2-C3-C4 -178°; C2-C1-C13-C14 -177°; C1-C13-C14-C15 -174° | 5.47 |
| 5 | C13-C1-C2-C3 -57°; C1-C2-C3-C4 -63°; C2-C1-C13-C14 -177°; C1-C13-C14-C15 64° | 5.66 |

C(C[C@@H]1CC[C@@H]2CCCC[C@H]2C1)C[C@H]1CSCO1

| conformer | shape | energy above the lowest (kcal/mol) |
| --- | --- | --- |
| 1 | C13-C1-C2-C3 56°; C1-C2-C3-C4 179°; C2-C1-C13-C14 57°; C1-C13-C14-C15 59° | 0.00 |
| 2 | C13-C1-C2-C3 177°; C1-C2-C3-C4 -179°; C2-C1-C13-C14 -68°; C1-C13-C14-C15 180° | 0.04 |
| 3 | C13-C1-C2-C3 -61°; C1-C2-C3-C4 -64°; C2-C1-C13-C14 -173°; C1-C13-C14-C15 177° | 0.10 |
| 4 | C13-C1-C2-C3 88°; C1-C2-C3-C4 77°; C2-C1-C13-C14 -170°; C1-C13-C14-C15 179°; C2 on C3 axial; C7 on C6 equatorial; C10 on C11 equatorial; C5 on C6 equatorial; C12 on C11 equatorial | 0.10 |
| 5 | C13-C1-C2-C3 -175°; C1-C2-C3-C4 -57°; C2-C1-C13-C14 -180°; C1-C13-C14-C15 178° | 0.80 |

C(C[C@@H]1CC[C@H]2CCCC[C@@H]2C1)C[C@@H]1CSCO1

| conformer | shape | energy above the lowest (kcal/mol) |
| --- | --- | --- |
| 1 | C13-C1-C2-C3 60°; C1-C2-C3-C4 -180°; C2-C1-C13-C14 178°; C1-C13-C14-C15 -62° | 0.00 |
| 2 | C13-C1-C2-C3 176°; C1-C2-C3-C4 -66°; C2-C1-C13-C14 62°; C1-C13-C14-C15 178° | 0.05 |
| 3 | C13-C1-C2-C3 -177°; C1-C2-C3-C4 -63°; C2-C1-C13-C14 178°; C1-C13-C14-C15 64° | 0.55 |
| 4 | C13-C1-C2-C3 60°; C1-C2-C3-C4 180°; C2-C1-C13-C14 178°; C1-C13-C14-C15 -74° | 1.13 |